Enthalpies of isomers, computed (isolated molecules, 298.15 K, ±0.7 kJ/mol):

**C5H7FS**

isomer: enthalpy above the lowest of these (kJ/mol)
C=CCS/C=C/F: 1
C=CCS/C=C\F: 0

**C4H7NO2**

CC(=O)/C(C)=N\O: 24
CC(=O)/C(C)=N/O: 0